## Enthalpies of isomers (computed, isolated molecules, 298.15 K)

### C8H16N2O (±0.009 eV)

| isomer | relative enthalpy (eV) |
| --- | --- |
| C=CO[C@H](/C=C/CN)N(C)C | 0.000 |
| C=CO[C@H](/C=C\CN)N(C)C | 0.051 |

### C19H29NO3 (±0.04 eV)

| isomer | relative enthalpy (eV) |
| --- | --- |
| CC(=O)[C@H](CC[C@H]1CCC[C@H](C#N)C1)[C@H]1CCC[C@@H](C(=O)O)C1 | 0.000 |
| CCN[C@H]1CCC[C@H]2O[C@@H](COc3cccc(OC)c3)CC[C@@H]21 | 1.932 |
| c1nocc1CCC[C@]12CCCC[C@@H]1CO[C@H]1OCCCC[C@H]12 | 3.022 |

### C11H12O3 (±0.01 eV)

| isomer | relative enthalpy (eV) |
| --- | --- |
| CC(=O)O/C=C(\c1ccco1)C1CC1 | 0.000 |
| CC(=O)O/C=C(/c1ccco1)C1CC1 | 0.001 |

### C16H23NO2S2 (±0.04 eV)

| isomer | relative enthalpy (eV) |
| --- | --- |
| COc1ccccc1CS[C@H]1CSCCC[C@H](C(N)=O)C1 | 0.000 |
| O=S(=O)(N[C@H]1CCC[C@H]2CSCCC[C@@H]21)c1ccccc1 | 0.098 |
| O=S(=O)(N[C@H]1CCc2ccccc21)C1CCCSCCC1 | 0.180 |
| Cc1cc(S)cnc1CC[C@H]1CCC[C@H]2CSCO[C@H]2O1 | 0.510 |

### C12H13N7O (±0.013 eV)

| isomer | relative enthalpy (eV) |
| --- | --- |
| O=C(Nc1cncnc1)/C(=N/C1CCC1)n1nccn1 | 0.000 |
| O=C(Nc1cncnc1)/C(=N\C1CCC1)n1nccn1 | 0.197 |

### C14H24N4O4S (±0.04 eV)

| isomer | relative enthalpy (eV) |
| --- | --- |
| C[C@H]1C[C@H]2CCOC[C@@H]2C[C@](COc2nn[nH]n2)(S(C)(=O)=O)C1 | 0.000 |
| CC[C@H]1[C@H](O)C[C@@H](NC(=O)c2nnno2)C[C@]1(S)[C@@H](C)COC | 0.386 |
| CN(C)[C@]1(C#N)C[C@]([C@H](O)[C@@H]2CCNCOC2)([N+](=O)[O-])CCS1 | 2.268 |

### C9H15N3 (±0.02 eV)

| isomer | relative enthalpy (eV) |
| --- | --- |
| CN(C)[C@H](N)Cc1ccncc1 | 0.000 |
| CN(C)C[C@H](N)c1ccncc1 | 0.030 |
| [N-]=[N+]=N[C@H]1CCC[C@@H](C2CC2)C1 | 1.624 |

### C13H15NO (±0.011 eV)

| isomer | relative enthalpy (eV) |
| --- | --- |
| COC[C@H]1CC[C@@H]1c1ccc(C#N)cc1 | 0.000 |
| COC[C@H]1CC[C@H]1c1ccc(C#N)cc1 | 0.059 |